Enthalpies of isomers (calculated, gas phase, 298.15 K):

C14H22ClN5OS (±0.3 kcal/mol):

{"isomer": "CN(c1nc(C(N)=O)ns1)[C@@H]1CC[C@@H]2[C@H](CNCC[C@@H]2Cl)C1", "delta_h_relative_to_the_lowest_isomer_listed_kcal_per_mol": 0.0}
{"isomer": "CN(c1nc(C(N)=O)ns1)[C@@H]1CC[C@@H]2[C@H](CNCC[C@H]2Cl)C1", "delta_h_relative_to_the_lowest_isomer_listed_kcal_per_mol": 1.5}
{"isomer": "CN(c1nc(C(N)=O)ns1)[C@@H]1CC[C@@H]2[C@@H](CNCC[C@@H]2Cl)C1", "delta_h_relative_to_the_lowest_isomer_listed_kcal_per_mol": 1.9}
{"isomer": "CN(c1nc(C(N)=O)ns1)[C@@H]1CC[C@@H]2[C@@H](CNCC[C@H]2Cl)C1", "delta_h_relative_to_the_lowest_isomer_listed_kcal_per_mol": 2.6}

C16H28S (±0.7 kcal/mol):

{"isomer": "C1CC[C@@H]2CSC[C@@H]3CCCC[C@H]3C[C@H]2CC1", "delta_h_relative_to_the_lowest_isomer_listed_kcal_per_mol": 0.0}
{"isomer": "C1CC[C@@H]2CC[C@@H](SCC3CCCC3)[C@@H]2CC1", "delta_h_relative_to_the_lowest_isomer_listed_kcal_per_mol": 0.9}
{"isomer": "C1CCS[C@@H]2[C@@H](CC1)CCC[C@@H]1CCCC[C@H]12", "delta_h_relative_to_the_lowest_isomer_listed_kcal_per_mol": 2.7}
{"isomer": "C1CC[C@@H]2CC[C@@H]3CSCCCC[C@@H]3[C@H]2CC1", "delta_h_relative_to_the_lowest_isomer_listed_kcal_per_mol": 3.8}

C14H14N2O (±0.3 kcal/mol):

{"isomer": "Nc1ccc(C/C(O)=C/c2ccncc2)cc1", "delta_h_relative_to_the_lowest_isomer_listed_kcal_per_mol": 0.0}
{"isomer": "Nc1ccc(C/C(O)=C\\c2ccncc2)cc1", "delta_h_relative_to_the_lowest_isomer_listed_kcal_per_mol": 2.1}

C9H13F3 (±0.2 kcal/mol):

{"isomer": "FC(F)(F)[C@H]1C[C@H]2CCC[C@H]2C1", "delta_h_relative_to_the_lowest_isomer_listed_kcal_per_mol": 0.0}
{"isomer": "FC(F)(F)[C@@H]1C[C@H]2CCC[C@H]2C1", "delta_h_relative_to_the_lowest_isomer_listed_kcal_per_mol": 0.1}
{"isomer": "FC(F)(F)C1C[C@@H]2CCC[C@H]2C1", "delta_h_relative_to_the_lowest_isomer_listed_kcal_per_mol": 8.0}